Calculated positions (nm), a relaxed molecule. Atoms in no particular order

16
C5H7NO3
C 0.0300 -0.0136 -0.0518
N 0.0030 -0.0712 0.1737
H -0.1575 -0.1278 -0.1751
C -0.0399 -0.1050 0.0473
H 0.2038 0.1073 0.0116
C 0.0991 0.0910 0.0358
H -0.0271 -0.1199 0.2567
H -0.0206 0.1132 -0.2177
O -0.1206 -0.1915 0.0218
H 0.0486 0.1876 0.0313
C -0.0706 0.0423 -0.1518
C 0.0869 0.0396 0.1779
H 0.1022 -0.0744 -0.1064
H -0.1489 0.0967 -0.0975
O -0.1251 -0.0583 -0.2335
O 0.1368 0.0842 0.2776

Bonds of each atom but hydrogen, with their lengths:
C1: C4 0.1519, C6 0.1529, C11 0.1525, H13 0.1090
N2: C4 0.1377, H7 0.1008, C12 0.1390
C4: C1 0.1519, N2 0.1377, O9 0.1210
C6: C1 0.1529, H5 0.1087, H10 0.1091, C12 0.1516
O9: C4 0.1210
C11: C1 0.1525, H8 0.1089, H14 0.1097, O15 0.1406
C12: N2 0.1390, C6 0.1516, O16 0.1201
O15: H3 0.0964, C11 0.1406
O16: C12 0.1201

Double bonds: C4=O9, C12=O16

SMILES: O=C1C[C@H](CO)C(=O)N1

Atoms in the order of the SMILES: O16, C12, C6, C1, C11, O15, C4, O9, N2